# Computed conformers (isolated molecules, atoms numbered as in the SMILES, hydrogens last, machine-learned potential, ±0.4 kJ/mol)

## C[C@@H](CC(=O)Nc1cccc(Cl)c1)C[N+](=O)[O-]

conformer  shape                                                                                                                         ΔE (kJ/mol)
1          C1-C2-C3-C4 -173°; C2-C3-C4-O5 76°; C3-C4-N6-C7 175°; C4-N6-C7-C8 -170°; C1-C2-C14-N15 -59°; hydrogen bond N6-H···O17 2.16 Å  0.0
2          C1-C2-C3-C4 -173°; C2-C3-C4-O5 76°; C3-C4-N6-C7 177°; C4-N6-C7-C8 10°; C1-C2-C14-N15 -59°; hydrogen bond N6-H···O16 2.16 Å    0.3
3          C1-C2-C3-C4 55°; C2-C3-C4-O5 -88°; C3-C4-N6-C7 -176°; C4-N6-C7-C8 -7°; C1-C2-C14-N15 175°; hydrogen bond N6-H···O16 2.07 Å    1.0
4          C1-C2-C3-C4 -87°; C2-C3-C4-O5 101°; C3-C4-N6-C7 176°; C4-N6-C7-C8 2°; C1-C2-C14-N15 173°                                      10.3

## C[C@@H](CC(=O)O)C1(C)CCC1

conformer  shape                                                                    ΔE (kJ/mol)
1          C1-C2-C3-C4 -71°; C2-C3-C4-O5 -15°; C3-C4-O6-H18 178°; C1-C2-C7-C8 -63°  0.0
2          C1-C2-C3-C4 -62°; C2-C3-C4-O5 110°; C3-C4-O6-H18 179°; C1-C2-C7-C8 -63°  2.0
3          C1-C2-C3-C4 -171°; C2-C3-C4-O5 62°; C3-C4-O6-H18 180°; C1-C2-C7-C8 -67°  3.1
4          C1-C2-C3-C4 -70°; C2-C3-C4-O5 -19°; C3-C4-O6-H18 177°; C1-C2-C7-C8 163°  8.5
5          C1-C2-C3-C4 -72°; C2-C3-C4-O5 -18°; C3-C4-O6-H18 178°; C1-C2-C7-C8 55°   9.0